Geometry (calculated, gas phase, Å, at the energy minimum)

13
C4H4N2O2S
O -2.3084 1.2517 1.7501
N 0.6929 0.5196 0.1197
H 2.3848 -0.1416 -2.4511
H 1.2915 1.2989 0.3330
O -0.4532 2.3872 1.6117
C -1.1172 -0.7977 0.1139
N -1.1609 1.4122 1.3640
C -0.0970 -1.4164 -0.6393
H -2.1112 -1.1523 0.3149
H -0.1454 -2.3648 -1.1438
S 2.6013 -0.8051 -1.3072
C 1.0074 -0.5810 -0.6251
C -0.5847 0.3894 0.5591
SMILES: O=[N+]([O-])c1ccc(S)[nH]1

24
C10H9BClNO2
H -0.2572 4.9938 0.1087
H 0.3775 -3.7795 1.8693
C 0.1267 -3.3685 -1.4864
H -1.1269 3.8012 3.0979
H 0.0685 -3.9548 -2.3912
C -0.1661 2.3617 0.2665
C 0.1675 -1.2173 -0.3667
H -0.0036 -1.4874 -2.4901
H 0.3644 -1.3203 1.7771
H 0.7980 0.7724 -2.4718
O -0.9128 3.0563 2.5329
H 0.4203 3.3008 -1.6329
B -0.5411 3.4579 1.2814
C 0.0943 -1.9831 -1.5346
Cl 0.2526 -5.7331 -0.1870
C 0.2722 -1.8832 0.8577
C 0.4489 1.0836 -1.5025
C 0.2578 2.4063 -1.0535
H -0.5530 0.7035 1.4946
C 0.2936 -3.2705 0.9207
O -0.5235 4.7951 1.0062
C 0.2220 -4.0041 -0.2547
N -0.2193 1.0293 0.6050
C 0.1395 0.2399 -0.4468
SMILES: OB(O)c1ccc(-c2ccc(Cl)cc2)[nH]1

24
C10H10BNO2
H 2.0665 -3.7631 1.7488
H 0.9913 -2.7322 -0.2129
H -0.9910 4.6312 -1.6089
H 0.0600 1.7188 0.0888
H 0.0867 0.7452 2.1215
C -0.9686 1.3142 -1.6976
H -1.7830 -0.0395 -3.2263
H 1.2116 -0.2602 4.0565
N -0.3201 1.0171 -0.5212
C -1.2614 0.0956 -2.2925
B -1.2289 2.7730 -2.1151
C 0.5411 -0.2321 2.0231
C 0.4666 -0.9188 0.8076
O -0.7865 3.7557 -1.2753
C 1.6384 -2.7740 1.8304
C 1.0256 -2.1980 0.7265
C -0.1832 -0.3292 -0.3602
O -1.8699 3.1396 -3.2642
C 1.7153 -2.0788 3.0335
H -2.1455 2.3926 -3.7952
H 2.1977 -2.5257 3.8907
C -0.7706 -0.9326 -1.4615
C 1.1656 -0.8052 3.1243
H -0.8577 -1.9934 -1.6206
SMILES: OB(O)c1ccc(-c2ccccc2)[nH]1

23
C9H9BN2O2
B 3.3685 -0.4807 0.7938
H 4.2744 0.5870 2.1397
H 0.9363 0.7619 1.1058
C -1.5866 1.6155 0.3378
C -2.8476 2.1881 0.4335
O 3.4079 0.5060 1.7365
C -2.6253 -0.2808 -0.6537
H 4.3909 -1.8694 -0.1233
H -2.5964 -1.2736 -1.0793
N 0.9270 0.0613 0.3859
N -3.9705 1.5980 0.0181
C -1.4542 0.3414 -0.2167
H -0.3807 -1.8688 -1.8808
C -0.1612 -0.3177 -0.3428
H 2.2205 -2.3429 -1.3806
H -2.9603 3.1766 0.8601
C 0.2399 -1.3621 -1.1620
H -4.7510 -0.0929 -0.8506
C -3.8364 0.3805 -0.5180
O 4.5036 -1.1957 0.5468
H -0.7251 2.1768 0.6732
C 1.6040 -1.6006 -0.9001
C 2.0222 -0.7077 0.0767
SMILES: OB(O)c1ccc(-c2ccncc2)[nH]1

21
C7H10BNO2
H -0.5626 1.9838 3.5460
C 0.4266 0.0993 2.9013
O 2.0443 -1.5217 -2.5410
C -0.6512 1.1433 2.8757
H -1.6599 0.8099 2.6866
C -1.2870 0.0060 -1.4346
H -2.2612 1.1124 0.2477
N 0.6758 -0.0943 -0.4310
C -1.3913 0.6403 -0.1754
C -0.1513 0.5622 0.4297
H 2.4050 -1.9872 -3.2978
B 0.7272 -1.2031 -2.7204
H 0.1339 -0.9238 2.7207
C 0.0130 -0.4499 -1.5853
H -2.0797 -0.1037 -2.1574
C 0.3206 1.0556 1.7360
H 1.6391 -0.3171 -0.2532
O 0.1265 -1.5699 -3.8920
H -0.7920 -1.3058 -3.9393
H 1.0751 1.8309 1.6972
H 1.2494 0.2329 3.5865
SMILES: OB(O)c1ccc(C2CC2)[nH]1

17
C5H7BFNO2
C -0.4747 1.2105 0.7783
F 3.0310 -1.5265 0.5248
H 1.4864 -2.5960 1.2106
C 0.9077 -0.5555 0.9267
H -2.3505 2.3127 -1.1141
C -0.6009 0.4748 -0.3904
H 0.3873 -1.2818 -0.9868
C 0.4739 0.5670 1.6033
O -1.3263 -0.2687 -2.6460
H 2.1923 -1.4339 2.3556
H -1.0089 2.1167 1.0128
B -1.4549 0.6664 -1.6604
O -2.3207 1.7037 -1.8518
H -1.8848 -0.0765 -3.4015
N 0.2468 -0.5987 -0.2632
C 1.8877 -1.5889 1.3232
H 0.8087 0.8746 2.5790
SMILES: OB(O)c1ccc(CF)[nH]1